Calculated positions (Å) and forces (eV/Å, ±0.009), one bond to hydrogen stretched or pressed. Atoms in the order of the SMILES, hydrogens last

| molecule | bond | relaxed length (Å) | length (Å) | force on H, away from its neighbour (eV/Å) | energy above the relaxed shape (eV) |
| --- | --- | --- | --- | --- | --- |
| C[S@](=O)C[C@@H](C=O)OC(F)(F)F | C1–H15 | 1.089 | 1.307 | -3.998 | 0.533 |

C[S@](=O)C[C@@H](C=O)OC(F)(F)F

| atom | x (Å) | y (Å) | z (Å) | Fx (eV/Å) | Fy (eV/Å) | Fz (eV/Å) |
| --- | --- | --- | --- | --- | --- | --- |
| C1 | 2.363 | -0.264 | -2.060 | -0.624 | -3.193 | -1.199 |
| S2 | 0.814 | 0.451 | -1.503 | -0.094 | -0.163 | -0.074 |
| O3 | 1.148 | 1.686 | -0.751 | 0.071 | -0.006 | -0.003 |
| C4 | 0.495 | -0.799 | -0.224 | -0.026 | -0.014 | 0.007 |
| C5 | -0.477 | -0.227 | 0.790 | 0.034 | -0.001 | -0.015 |
| C6 | 0.164 | 0.889 | 1.616 | -0.044 | 0.006 | -0.002 |
| O7 | 1.073 | 0.638 | 2.361 | 0.026 | -0.007 | 0.010 |
| O8 | -1.629 | 0.246 | 0.078 | -0.010 | 0.002 | 0.008 |
| C9 | -2.792 | 0.132 | 0.737 | -0.011 | -0.033 | -0.015 |
| F10 | -2.755 | 0.722 | 1.936 | 0.000 | 0.013 | 0.013 |
| F11 | -3.738 | 0.693 | 0.015 | 0.008 | 0.001 | 0.002 |
| F12 | -3.125 | -1.147 | 0.952 | 0.005 | 0.022 | -0.005 |
| H13 | 2.736 | 0.370 | -2.861 | -0.027 | -0.166 | -0.086 |
| H14 | 3.063 | -0.271 | -1.227 | 0.000 | -0.177 | -0.024 |
| H15 | 2.144 | -1.470 | -2.513 | 0.678 | 3.693 | 1.373 |
| H16 | 0.089 | -1.692 | -0.700 | 0.012 | 0.028 | 0.008 |
| H17 | 1.430 | -1.028 | 0.287 | 0.005 | -0.004 | -0.001 |
| H18 | -0.764 | -1.019 | 1.483 | -0.007 | -0.004 | 0.005 |
| H19 | -0.278 | 1.889 | 1.511 | 0.003 | 0.006 | 0.000 |